Electron affinities of radicals (computed, isolated molecules, 298.15 K, ±0.02 eV):

| radical | anion | electron affinity (eV) |
| --- | --- | --- |
| [CH2]S(=O)(=O)C(C)(O)C#N | [CH2-]S(=O)(=O)C(C)(O)C#N | 3.060 |
| CC(O)(C#N)C[O] | CC(O)(C#N)C[O-] | 3.120 |
| CC([O])(C#N)CO | CC([O-])(C#N)CO | 3.345 |
| CC([O])(C#N)C[N+](=O)[O-] | CC([O-])(C#N)C[N+](=O)[O-] | 3.633 |